## Enthalpies of homolysis of CS(=O)(=O)CC(=O)C[N+](=O)[O-], computed (isolated molecules, 298.15 K, machine-learned potential, ±2 kJ/mol)

bond: radicals formed | enthalpy of homolysis (kJ/mol)
C-S: [CH3] (methyl radical) + O=C(C[N+](=O)[O-])C[S](=O)=O | 312
C-S: C[S](=O)=O + [CH2]C(=O)C[N+](=O)[O-] | 265
C-C: [CH2]S(C)(=O)=O + O=[C]C[N+](=O)[O-] | 362
C-C: CS(=O)(=O)C[C]=O + [CH2][N+](=O)[O-] | 344
C-H: [CH2]S(=O)(=O)CC(=O)C[N+](=O)[O-] + [H] (hydrogen atom) | 439
C-H: CS(=O)(=O)[CH]C(=O)C[N+](=O)[O-] + [H] (hydrogen atom) | 408
C-H: CS(=O)(=O)CC(=O)[CH][N+](=O)[O-] + [H] (hydrogen atom) | 406
C-N: [CH2]C(=O)CS(C)(=O)=O + O=[N+][O-] | 209